Vibrations of NCc1csc(C=O)n1, C5H6N2OS, calculated (gas phase, harmonic):

Harmonic vibrations (cm^-1): 60, 93, 144, 176, 243, 266, 329, 379, 474, 522, 584, 662, 705, 759, 789, 867, 898, 910, 985, 1002, 1112, 1149, 1177, 1262, 1343, 1369, 1375, 1398, 1487, 1491, 1548, 1670, 1749, 2994, 3059, 3107, 3248, 3499, 3582
Zero-point energy: 289.9 kJ/mol
Entropy at 298.15 K (vibrations below 60 cm^-1 counted as 60): 389.3 J/(mol K)
Rotational constants (GHz): 3.009, 0.886, 0.711